# Geometry (computed, isolated molecules, Å, at the energy minimum)

30
C13H14O2S
C -0.573 -0.131 -0.287
O 0.614 -3.499 -5.488
S 0.854 -0.688 -1.302
C -0.012 0.757 0.795
C 0.090 2.909 1.891
O -1.351 -3.106 -4.482
C 0.900 0.265 1.730
C 0.042 -1.609 -2.519
H 1.720 -2.129 -3.728
H 2.106 0.693 3.445
H 0.008 -3.979 -6.065
C -2.586 -1.582 -0.108
H -1.218 0.461 -0.937
H 2.549 3.070 4.168
C -0.407 2.088 0.884
C 1.510 3.299 3.938
H -1.108 2.486 0.163
H 1.234 -0.763 1.669
C -0.154 -2.955 -4.517
C 1.395 1.090 2.731
H -0.230 3.941 1.943
H 1.442 4.351 3.669
H -0.811 -1.926 0.963
H -3.118 -0.965 -0.820
C 0.655 -2.190 -3.560
H -1.031 -1.728 -2.412
H 0.929 3.150 4.849
C -1.335 -1.298 0.252
H -3.109 -2.432 0.303
C 0.995 2.423 2.831

Structure: C=C[C@H](S/C=C/C(=O)O)c1ccc(C)cc1

30
C13H14O2S
H 4.701 -2.671 -1.656
S -1.411 0.211 0.959
H -0.810 3.185 -1.741
O -3.215 -0.451 3.020
H -4.335 2.379 1.754
C -2.594 1.470 0.993
C -0.392 0.807 -0.455
C 1.786 -1.812 -2.138
H 0.865 2.234 0.650
H -5.103 0.040 4.172
C 0.794 -0.862 -1.916
C -0.127 3.243 -0.902
C 2.683 -2.160 -1.132
C 2.557 -1.532 0.108
H 3.968 -3.756 -0.482
H 1.487 -0.118 1.308
H 0.104 -0.611 -2.711
O -5.026 0.769 3.544
C 3.771 -3.167 -1.376
C 1.572 -0.580 0.334
H -2.436 2.264 0.273
C 0.678 -0.233 -0.680
H 3.503 -3.847 -2.182
C -3.652 1.546 1.821
H -1.037 0.848 -1.333
C -3.908 0.521 2.826
C 0.177 2.162 -0.184
H 1.857 -2.293 -3.105
H 3.235 -1.796 0.909
H 0.308 4.206 -0.680

Structure: C=C[C@H](S/C=C\C(=O)O)c1ccc(C)cc1

27
C12H11ClO2S
C 0.696 2.421 -0.998
C -3.042 0.335 -0.249
C -0.553 -3.711 -0.567
H -3.960 0.355 0.319
H 0.347 2.298 -2.015
H -3.123 0.314 -1.328
C -0.556 0.327 -0.388
C 0.685 -4.314 -0.086
H -1.787 0.374 1.435
Cl 2.936 5.019 1.035
H 0.544 0.938 2.040
O 1.628 -3.700 0.359
H -0.747 0.345 -1.461
H -1.334 -4.362 -0.929
H 1.964 2.877 2.618
C 1.498 3.511 -0.680
C -0.734 -2.378 -0.557
O 0.677 -5.661 -0.187
H 1.530 -5.958 0.155
C 1.602 2.744 1.609
C -1.854 0.351 0.354
C 0.335 1.490 -0.028
C 1.942 3.663 0.625
H -1.677 -1.975 -0.905
C 0.800 1.660 1.277
H 1.776 4.234 -1.432
S 0.407 -1.197 -0.015

Structure: C=C[C@H](S/C=C\C(=O)O)c1ccc(Cl)cc1

31
C13H14O3S
H -2.050 1.326 0.333
H -2.468 1.801 2.693
H 0.524 -4.051 -0.199
C 1.959 5.234 1.224
H -0.766 -5.691 -1.127
H -0.694 -6.116 -2.851
C -1.201 -1.866 -2.148
C -0.993 -0.715 -1.412
O -0.920 -4.152 -2.511
C 0.293 -1.957 0.180
C 0.091 -3.128 -0.550
C -1.532 1.371 2.368
C -0.380 -5.395 -2.104
H -1.409 0.220 -1.763
C 1.100 3.015 0.601
C -0.026 0.501 0.588
H 0.881 -2.000 1.088
O 1.339 5.046 2.414
H 1.506 5.852 2.918
O 2.570 6.245 0.976
C -0.243 -0.745 -0.231
H 2.314 4.234 -0.652
C -0.660 -3.081 -1.720
H -0.791 1.157 3.128
H -1.776 -1.849 -3.063
H 0.710 -5.358 -2.068
C -1.301 1.104 1.084
C 1.813 4.110 0.296
H 0.621 0.265 1.433
H 0.604 2.939 1.560
S 0.887 1.682 -0.484

Structure: C=C[C@H](S/C=C/C(=O)O)c1ccc(OC)cc1

31
C13H14O3S
H 4.672 -0.299 4.619
S -1.888 0.018 -0.462
O 3.245 0.405 3.399
H 3.622 -1.562 3.944
C 0.725 1.141 0.920
C 0.742 0.003 0.105
H -6.786 -0.096 -0.494
H 4.868 -0.799 2.925
C 1.570 1.245 2.009
H 1.650 -1.909 -0.198
H -0.047 -1.101 -1.535
C 0.118 0.934 -2.127
O -6.281 -0.213 -1.308
H 0.610 1.434 -4.114
C -4.081 -0.274 -2.093
C 0.406 0.653 -3.398
C -0.163 -0.110 -1.096
H 0.074 1.964 -1.791
H -2.118 -0.321 -2.822
C -4.980 -0.119 -0.955
H -4.512 -0.428 -3.069
H 3.161 -1.745 1.722
C -2.744 -0.219 -1.944
C 2.458 0.209 2.310
H 0.034 1.946 0.708
C 4.149 -0.631 3.729
C 2.487 -0.929 1.511
C 1.625 -1.019 0.418
H 1.558 2.117 2.646
O -4.630 0.076 0.187
H 0.457 -0.371 -3.747

Structure: C=C[C@H](S/C=C\C(=O)O)c1ccc(OC)cc1

29
C12H11NO4S
C 2.267 2.733 1.953
C -1.392 -3.348 -0.407
C -1.883 2.204 -0.370
H -0.984 0.278 1.117
H -2.341 2.165 0.610
O -0.142 -5.153 -3.190
N -0.780 -4.946 -2.169
H -2.004 -4.120 0.032
C 0.125 -2.661 -2.173
H 2.942 5.421 3.444
C -0.418 0.272 0.185
H 0.269 2.598 1.354
H -1.837 -1.858 1.062
C -1.290 -2.084 0.157
C 1.235 2.107 1.373
H -0.476 1.397 -1.706
H 0.664 -2.914 -3.072
C 2.040 4.056 2.551
S 1.346 0.556 0.614
O 3.178 4.562 3.074
O 0.989 4.647 2.592
C -0.681 -3.611 -1.565
H -2.227 2.968 -1.050
O -1.493 -5.767 -1.612
C -0.931 1.341 -0.725
C 0.213 -1.402 -1.597
H 0.845 -0.652 -2.053
H 3.262 2.315 2.002
C -0.494 -1.103 -0.431

Structure: C=C[C@H](S/C=C/C(=O)O)c1ccc([N+](=O)[O-])cc1